## Computed enthalpies of homolysis (gas phase, 298.15 K, machine-learned potential, ±0.5 kcal/mol)

### C#CC1C=C1S(C)=O

bond  radicals formed                           enthalpy of homolysis (kcal/mol)
C-H   [C]#CC1C=C1S(C)=O + hydrogen atom, [H]    131.4
C-C   [C]#C + CS(=O)C1=C[CH]1                   119.8
C-H   C#CC1[C]=C1S(C)=O + hydrogen atom, [H]    109.0
C-H   C#CC1C=C1S([CH2])=O + hydrogen atom, [H]  103.4
C-H   C#C[C]1C=C1S(C)=O + hydrogen atom, [H]    94.6
C-S   C#CC1[C]=C1 + C[S]=O                      60.3
C-S   C#CC1C=C1[S]=O + methyl radical, [CH3]    51.4

### C#CCC1=CC1CC#N

bond  radicals formed                         enthalpy of homolysis (kcal/mol)
C-H   [C]#CCC1=CC1CC#N + hydrogen atom, [H]   133.6
C-C   C#CCC1=CC1[CH2] + [C]#N                 117.4
C-H   C#CCC1=[C]C1CC#N + hydrogen atom, [H]   109.5
C-C   [C]#C + [CH2]C1=CC1CC#N                 108.9
C-H   C#CCC1=C[C]1CC#N + hydrogen atom, [H]   99.7
C-C   C#C[CH2] + N#CCC1[C]=C1                 89.8
C-H   C#CCC1=CC1[CH]C#N + hydrogen atom, [H]  89.6
C-C   C#CCC1=C[CH]1 + [CH2]C#N                84.1
C-H   C#C[CH]C1=CC1CC#N + hydrogen atom, [H]  78.9

### C#CCC1=CC1CN

bond  radicals formed                         enthalpy of homolysis (kcal/mol)
C-H   [C]#CCC1=CC1CN + hydrogen atom, [H]     133.6
C-C   [C]#C + [CH2]C1=CC1CN                   108.5
C-H   C#CCC1=[C]C1CN + hydrogen atom, [H]     107.2
N-H   C#CCC1=CC1C[NH] + hydrogen atom, [H]    100.1
C-H   C#CCC1=C[C]1CN + hydrogen atom, [H]     98.9
C-H   C#CCC1=CC1[CH]N + hydrogen atom, [H]    90.2
C-C   C#C[CH2] + NCC1[C]=C1                   87.9
C-C   C#CCC1=C[CH]1 + [CH2]N                  82.9
C-N   C#CCC1=CC1[CH2] + amino radical, [NH2]  81.8
C-H   C#C[CH]C1=CC1CN + hydrogen atom, [H]    78.5

### C1=C(C2CCC2)C1

bond  radicals formed                         enthalpy of homolysis (kcal/mol)
C-H   [C]1=C(C2CCC2)C1 + hydrogen atom, [H]   108.1
C-C   [C]1=CC1 + [CH]1CCC1                    102.5
C-H   [CH]1CCC1C1=CC1 + hydrogen atom, [H]    100.9
C-H   [CH]1CC(C2=CC2)C1 + hydrogen atom, [H]  99.9
C-H   [CH]1C=C1C1CCC1 + hydrogen atom, [H]    99.2
C-H   C1=C([C]2CCC2)C1 + hydrogen atom, [H]   83.8

### C1=C(C2CO2)C1C1CO1

bond  radicals formed                            enthalpy of homolysis (kcal/mol)
C-H   [C]1=C(C2CO2)C1C1CO1 + hydrogen atom, [H]  108.3
C-C   [C]1=CC1C1CO1 + [CH]1CO1                   106.6
C-H   [CH]1OC1C1=CC1C1CO1 + hydrogen atom, [H]   103.9
C-H   [CH]1OC1C1C=C1C1CO1 + hydrogen atom, [H]   103.5
C-H   C1=C(C2CO2)C1[C]1CO1 + hydrogen atom, [H]  101.7
C-H   C1=C(C2CO2)[C]1C1CO1 + hydrogen atom, [H]  98.2
C-C   [CH]1C=C1C1CO1 + [CH]1CO1                  97.7
C-H   C1=C([C]2CO2)C1C1CO1 + hydrogen atom, [H]  93.3

### C1=CC1C1CCC1

bond  radicals formed                         enthalpy of homolysis (kcal/mol)
C-H   [C]1=CC1C1CCC1 + hydrogen atom, [H]     107.4
C-H   [CH]1CCC1C1C=C1 + hydrogen atom, [H]    100.4
C-H   [CH]1CC(C2C=C2)C1 + hydrogen atom, [H]  100.2
C-H   C1=C[C]1C1CCC1 + hydrogen atom, [H]     98.7
C-H   C1=CC1[C]1CCC1 + hydrogen atom, [H]     95.2
C-C   [CH]1C=C1 + [CH]1CCC1                   91.1